Computed geometry (gas phase, Å, at the energy minimum):

O=C(OCc1ccccc1)OCc1ccncc1, C14H13NO3

Rotational constants (GHz): 0.593, 0.292, 0.231

31
O=C(OCc1ccccc1)OCc1ccncc1 C14H13NO3
C -0.532 1.713 2.347
H -0.937 -3.962 -0.281
C 3.106 2.197 0.126
C 0.737 1.901 1.570
H 0.740 -4.339 -2.068
C 0.716 2.457 0.293
H 4.023 2.312 -0.432
H 1.972 1.064 3.112
H -3.029 -2.697 0.327
H -0.369 1.875 3.409
H 4.071 1.324 1.836
O -1.974 0.802 0.293
H -1.845 -0.207 -2.137
C 1.897 2.606 -0.426
H -0.229 2.756 -0.139
H 1.873 3.038 -1.416
C -0.792 -3.222 -1.057
H -0.134 -0.753 -3.856
C -0.338 -1.444 -3.050
O -1.916 -1.272 1.193
O -0.990 0.342 2.277
C 3.133 1.641 1.402
H -1.321 2.368 1.987
C 1.953 1.496 2.120
N 0.384 -2.568 -3.046
C -2.553 -1.777 0.004
H -3.303 -1.066 -0.333
C -1.540 -2.049 -1.071
C -1.301 -1.140 -2.095
C -1.652 0.036 1.166
C 0.149 -3.433 -2.056

COCCC(=O)SC, C5H10O2S

Rotational constants (GHz): 3.544, 0.808, 0.794

18
COCCC(=O)SC C5H10O2S
H -3.505 0.586 -0.558
S 1.410 -1.897 0.963
C 1.087 -0.376 0.129
H 2.324 -3.817 -0.048
H -0.180 1.842 -0.633
H 2.953 -2.337 -0.817
O -1.645 0.668 0.224
H -2.335 1.485 -1.549
H 1.318 -2.908 -1.205
H -0.782 2.397 0.945
O 1.292 -0.218 -1.050
H 1.411 1.376 1.260
C 2.069 -2.830 -0.425
H 0.203 0.303 1.973
C -2.669 1.277 -0.529
H -2.993 2.215 -0.067
C 0.567 0.721 1.035
C -0.525 1.512 0.352